# Computed bonds broken and formed (isolated molecules, 298.15 K, bond dissociation enthalpies in kcal/mol, ±0.5 kcal/mol)

CSC(=O)C(=O)C(C)=O + hydrogen chloride, Cl -> acetyl chloride, CC(=O)Cl + CSC(=O)C=O; broken C-C in CSC(=O)C(=O)C(C)=O 70.5, Cl-H in hydrogen chloride, Cl 103.0; formed C-Cl in acetyl chloride, CC(=O)Cl 84.2, C-H in CSC(=O)C=O 87.5; ΔH 173.5 - 171.7 = 1.8 kcal/mol

CSC(=O)C(=O)CF + chlorine, ClCl -> O=C(Cl)CF + CSC(=O)Cl; broken C-C in CSC(=O)C(=O)CF 71.4, Cl-Cl in chlorine, ClCl 57.8; formed C-Cl in O=C(Cl)CF 83.6, C-Cl in CSC(=O)Cl 79.0; ΔH 129.2 - 162.6 = -33.4 kcal/mol